Acidities (computed, isolated molecules, 298.15 K, from a machine-learned potential, ±2 kJ/mol)

CC(=O)Nc1cccc(NC(=O)CC2CC2)c1:

ion formed: atom | deprotonation enthalpy (kJ/mol)
- CC(=O)Nc1cccc([N-]C(=O)CC2CC2)c1: N | 1442.0
- CC(=O)[N-]c1cccc(NC(=O)CC2CC2)c1: N | 1444.1
- CC(=O)Nc1cccc(NC(=O)[CH-]C2CC2)c1: C | 1514.8
- [CH2-]C(=O)Nc1cccc(NC(=O)CC2CC2)c1: C | 1526.4

O=CC(C=CB(O)O)C1CCC1:

- O=C[C-](C=CB(O)O)C1CCC1: C | 1412.0
- O=CC(C=CB([O-])O)C1CCC1: O | 1464.3

Oc1ncon1:

- [O-]c1ncon1: O | 1407.0

acetoxycyclobutane, CC(=O)OC1CCC1:

- [CH2-]C(=O)OC1CCC1: C | 1555.2